## Bond dissociation enthalpies, computed (isolated molecules, 298.15 K, some bonds left out, machine-learned potential, ±0.6 kcal/mol)

### O=C(Cc1ccc(F)cc1)NO

bond	radicals formed	bond dissociation enthalpy (kcal/mol)
C-C	[CH2]C(=O)NO + Fc1cc[c]cc1	99.8
C-F	O=C(Cc1cc[c]cc1)NO + fluorine atom, [F]	126.4
C-N	O=[C]Cc1ccc(F)cc1 + [NH]O	79.2
N-O	[NH]C(=O)Cc1ccc(F)cc1 + hydroxyl radical, [OH]	71.1
C-H	O=C([CH]c1ccc(F)cc1)NO + hydrogen atom, [H]	84.9
C-H	O=C(Cc1[c]cc(F)cc1)NO + hydrogen atom, [H]	113.4
C-H	O=C(Cc1c[c]c(F)cc1)NO + hydrogen atom, [H]	115.5
N-H	O=C(Cc1ccc(F)cc1)[N]O + hydrogen atom, [H]	86.0
O-H	[O]NC(=O)Cc1ccc(F)cc1 + hydrogen atom, [H]	78.8

### FCC=Cc1cccc(C2CC2)c1

bond	radicals formed	bond dissociation enthalpy (kcal/mol)
C-F	fluorine atom, [F] + [CH2]C=Cc1cccc(C2CC2)c1	93.7
C-C	[CH2]F + [CH]=Cc1cccc(C2CC2)c1	102.2
C-C	[CH]=CCF + [c]1cccc(C2CC2)c1	117.0
C-C	FCC=Cc1c[c]ccc1 + [CH]1CC1	112.7
C-H	F[CH]C=Cc1cccc(C2CC2)c1 + hydrogen atom, [H]	80.7
C-H	FC[C]=Cc1cccc(C2CC2)c1 + hydrogen atom, [H]	109.9
C-H	FCC=[C]c1cccc(C2CC2)c1 + hydrogen atom, [H]	104.1
C-H	FCC=Cc1[c]ccc(C2CC2)c1 + hydrogen atom, [H]	112.6
C-H	FCC=Cc1c[c]cc(C2CC2)c1 + hydrogen atom, [H]	112.6
C-H	FCC=Cc1cc[c]c(C2CC2)c1 + hydrogen atom, [H]	112.4
C-H	FCC=Cc1cccc([C]2CC2)c1 + hydrogen atom, [H]	97.6
C-H	FCC=Cc1cccc(C2[CH]C2)c1 + hydrogen atom, [H]	108.2
C-H	FCC=Cc1[c]c(C2CC2)ccc1 + hydrogen atom, [H]	111.6

### CC(C)(C)C(C)(C)c1ncon1

bond	radicals formed	bond dissociation enthalpy (kcal/mol)
C-C	methyl radical, [CH3] + C[C](C)C(C)(C)c1ncon1	84.9
C-C	tert-butyl radical, C[C](C)C + C[C](C)c1ncon1	70.1
C-C	C[C](c1ncon1)C(C)(C)C + methyl radical, [CH3]	77.2
C-C	C[C](C)C(C)(C)C + [c]1ncon1	108.6
C-H	[CH2]C(C)(C)C(C)(C)c1ncon1 + hydrogen atom, [H]	101.7
C-H	[CH2]C(C)(c1ncon1)C(C)(C)C + hydrogen atom, [H]	102.0
C-H	CC(C)(C)C(C)(C)c1n[c]on1 + hydrogen atom, [H]	118.3

### CC(C)c1cnc(P(C)C)c(Cl)n1

bond	radicals formed	bond dissociation enthalpy (kcal/mol)
C-C	methyl radical, [CH3] + C[CH]c1cnc(P(C)C)c(Cl)n1	75.8
C-C	isopropyl radical, C[CH]C + CP(C)c1nc[c]nc1Cl	100.0
C-P	CC(C)c1cn[c]c(Cl)n1 + C[P]C	82.3
C-P	C[P]c1ncc(C(C)C)nc1Cl + methyl radical, [CH3]	71.0
C-Cl	CC(C)c1cnc(P(C)C)[c]n1 + chlorine atom, [Cl]	91.6
C-H	[CH2]C(C)c1cnc(P(C)C)c(Cl)n1 + hydrogen atom, [H]	102.5
C-H	C[C](C)c1cnc(P(C)C)c(Cl)n1 + hydrogen atom, [H]	85.2
C-H	CC(C)c1[c]nc(P(C)C)c(Cl)n1 + hydrogen atom, [H]	108.0
C-H	[CH2]P(C)c1ncc(C(C)C)nc1Cl + hydrogen atom, [H]	98.2

### C=Cc1cc(Cc2ccccc2)[nH]n1

bond	radicals formed	bond dissociation enthalpy (kcal/mol)
C-C	vinyl radical, [CH]=C + [c]1cc(Cc2ccccc2)[nH]n1	121.9
C-C	C=Cc1c[c][nH]n1 + benzyl radical, [CH2]c1ccccc1	98.8
C-C	[CH2]c1cc(C=C)n[nH]1 + phenyl radical, [c]1ccccc1	90.9
C-H	[CH]=Cc1cc(Cc2ccccc2)[nH]n1 + hydrogen atom, [H]	111.4
C-H	C=[C]c1cc(Cc2ccccc2)[nH]n1 + hydrogen atom, [H]	107.5
C-H	C=Cc1[c]c(Cc2ccccc2)[nH]n1 + hydrogen atom, [H]	120.1
C-H	C=Cc1cc([CH]c2ccccc2)[nH]n1 + hydrogen atom, [H]	82.1
C-H	C=Cc1cc(Cc2[c]cccc2)[nH]n1 + hydrogen atom, [H]	112.8
C-H	C=Cc1cc(Cc2c[c]ccc2)[nH]n1 + hydrogen atom, [H]	112.7
C-H	C=Cc1cc(Cc2cc[c]cc2)[nH]n1 + hydrogen atom, [H]	113.0
N-H	C=CC1=N[N]C(Cc2ccccc2)=C1 + hydrogen atom, [H]	99.3

### C#CCCC(O)CC(=O)O

bond	radicals formed	bond dissociation enthalpy (kcal/mol)
C-C	[C]#C + [CH2]CC(O)CC(=O)O	125.8
C-C	C#C[CH2] + [CH2]C(O)CC(=O)O	80.5
C-C	C#CC[CH2] + O=C(O)C[CH]O	88.4
C-O	C#CCC[CH]CC(=O)O + hydroxyl radical, [OH]	99.4
C-C	C#CCC[CH]O + [CH2]C(=O)O	84.8
C-C	C#CCCC([CH2])O + O=[C]O	95.7
C-O	C#CCCC(O)C[C]=O + hydroxyl radical, [OH]	110.5
C-H	[C]#CCCC(O)CC(=O)O + hydrogen atom, [H]	133.1
C-H	C#C[CH]CC(O)CC(=O)O + hydrogen atom, [H]	89.6
C-H	C#CC[CH]C(O)CC(=O)O + hydrogen atom, [H]	101.5
C-H	C#CCC[C](O)CC(=O)O + hydrogen atom, [H]	94.5
O-H	C#CCCC([O])CC(=O)O + hydrogen atom, [H]	109.3
C-H	C#CCCC(O)[CH]C(=O)O + hydrogen atom, [H]	97.0
O-H	C#CCCC(O)CC([O])=O + hydrogen atom, [H]	111.3

### COCC(O)C=CC=O

bond	radicals formed	bond dissociation enthalpy (kcal/mol)
C-O	methyl radical, [CH3] + [O]CC(O)C=CC=O	84.2
C-O	methoxy radical, C[O] + [CH2]C(O)C=CC=O	87.6
C-C	[CH2]OC + O=CC=C[CH]O	57.1
C-O	COC[CH]C=CC=O + hydroxyl radical, [OH]	80.0
C-C	COC[CH]O + [CH]=CC=O	98.4
C-C	[CH]=CC(O)COC + formyl radical, [CH]=O	97.6
C-H	[CH2]OCC(O)C=CC=O + hydrogen atom, [H]	96.4
C-H	CO[CH]C(O)C=CC=O + hydrogen atom, [H]	95.7
C-H	COC[C](O)C=CC=O + hydrogen atom, [H]	68.1
O-H	COCC([O])C=CC=O + hydrogen atom, [H]	109.7
C-H	COCC(O)[C]=CC=O + hydrogen atom, [H]	111.2
C-H	COCC(O)C=[C]C=O + hydrogen atom, [H]	109.9
C-H	COCC(O)C=C[C]=O + hydrogen atom, [H]	90.7

### C=CCSC=Cc1ccc(OC)cc1

bond	radicals formed	bond dissociation enthalpy (kcal/mol)
C-C	vinyl radical, [CH]=C + [CH2]SC=Cc1ccc(OC)cc1	94.0
C-S	allyl radical, [CH2]C=C + COc1ccc(C=C[S])cc1	49.3
C-S	C=CC[S] + [CH]=Cc1ccc(OC)cc1	87.2
C-C	[CH]=CSCC=C + COc1cc[c]cc1	118.1
C-O	C=CCSC=Cc1cc[c]cc1 + methoxy radical, C[O]	102.1
C-O	C=CCSC=Cc1ccc([O])cc1 + methyl radical, [CH3]	59.8
C-H	[CH]=CCSC=Cc1ccc(OC)cc1 + hydrogen atom, [H]	111.5
C-H	C=[C]CSC=Cc1ccc(OC)cc1 + hydrogen atom, [H]	108.2
C-H	C=C[CH]SC=Cc1ccc(OC)cc1 + hydrogen atom, [H]	83.5
C-H	C=CCS[C]=Cc1ccc(OC)cc1 + hydrogen atom, [H]	103.0
C-H	C=CCSC=[C]c1ccc(OC)cc1 + hydrogen atom, [H]	104.0
C-H	C=CCSC=Cc1[c]cc(OC)cc1 + hydrogen atom, [H]	110.4
C-H	C=CCSC=Cc1c[c]c(OC)cc1 + hydrogen atom, [H]	112.5
C-H	[CH2]Oc1ccc(C=CSCC=C)cc1 + hydrogen atom, [H]	97.6